**Heats of reaction (calculated, isolated molecules, 298.15 K, machine-learned potential, ±0.6 kcal/mol)**

{"reaction": "C=CC(O)CCF + BrBr → OC(CCF)C(Br)CBr", "reaction_enthalpy_kcal_per_mol": -28.9, "delta_g_kcal_per_mol": -16.8, "log10_k": 12.3}
{"reaction": "CN(C)COCN(C)C + ClCl → CN(C)COC(Cl)N(C)C + Cl", "reaction_enthalpy_kcal_per_mol": -37.9, "delta_g_kcal_per_mol": -37.8, "log10_k": 27.7}
{"reaction": "CN(C)N=O + ClCl → CN(CCl)N=O + Cl", "reaction_enthalpy_kcal_per_mol": -28.7, "delta_g_kcal_per_mol": -28.0, "log10_k": 20.5}